Computed conformers (isolated molecules, atoms numbered as in the SMILES, hydrogens last, from a machine-learned potential, ±0.4 kJ/mol)

C=C[C@@H](F)N/C=C\CCl

conformer  shape                                                                     relative energy (kJ/mol)
1          C1-C2-C3-F4 -2°; C2-C3-N5-C6 169°; C3-N5-C6-C7 169°; C6-C7-C8-Cl9 -70°    0.00
2          C1-C2-C3-F4 -144°; C2-C3-N5-C6 169°; C3-N5-C6-C7 169°; C6-C7-C8-Cl9 -69°  0.90
3          C1-C2-C3-F4 4°; C2-C3-N5-C6 -55°; C3-N5-C6-C7 -170°; C6-C7-C8-Cl9 69°     1.87
4          C1-C2-C3-F4 -145°; C2-C3-N5-C6 -62°; C3-N5-C6-C7 -173°; C6-C7-C8-Cl9 71°  3.73

C=C[C@@H](F)N/C=C/Cl

conformer  shape                                                  relative energy (kJ/mol)
1          C1-C2-C3-F4 -3°; C2-C3-N5-C6 173°; C3-N5-C6-C7 0°      0.00
2          C1-C2-C3-F4 -2°; C2-C3-N5-C6 171°; C3-N5-C6-C7 149°    0.77
3          C1-C2-C3-F4 -148°; C2-C3-N5-C6 173°; C3-N5-C6-C7 1°    1.03
4          C1-C2-C3-F4 -145°; C2-C3-N5-C6 171°; C3-N5-C6-C7 149°  1.62
5          C1-C2-C3-F4 2°; C2-C3-N5-C6 -56°; C3-N5-C6-C7 -150°    3.27

C=C[C@@H](F)N/C=C\Cl

conformer  shape                                                  relative energy (kJ/mol)
1          C1-C2-C3-F4 -3°; C2-C3-N5-C6 170°; C3-N5-C6-C7 156°    0.00
2          C1-C2-C3-F4 -145°; C2-C3-N5-C6 169°; C3-N5-C6-C7 158°  0.50
3          C1-C2-C3-F4 3°; C2-C3-N5-C6 -54°; C3-N5-C6-C7 -158°    1.67
4          C1-C2-C3-F4 114°; C2-C3-N5-C6 172°; C3-N5-C6-C7 159°   3.70